Reaction enthalpies from bond strengths (calculated, gas phase, 298.15 K, bond dissociation enthalpies in kJ/mol, ±2 kJ/mol)

CC(=O)C1CC(C)CO1 + hydrogen bromide, Br -> CC1COC(Br)C1 + acetaldehyde, CC=O; broken C-C in CC(=O)C1CC(C)CO1 328, Br-H in hydrogen bromide, Br 365; formed C-Br in CC1COC(Br)C1 290, C-H in acetaldehyde, CC=O 373; ΔH 693 - 663 = 30 kJ/mol